Geometry (computed, gas phase, Å, at the energy minimum)

32
C8H18N4O2
O 3.0434 -0.6309 1.5586
H 0.4306 0.6208 -3.3218
N -1.0772 0.0210 1.7599
H 1.5499 2.2006 0.9606
H -1.5671 1.4187 -2.1089
C -1.6291 -0.1367 -0.6407
H 0.4616 -0.8452 -2.3514
C 1.0457 0.9211 -1.2769
H -2.6796 0.1134 -0.4244
C 0.0972 -0.1104 2.5870
O 0.9654 1.0103 2.4815
H 0.6431 -1.0131 2.3174
H 2.1108 0.8023 -1.4765
C -0.7628 0.5481 0.4173
H -1.7324 0.6421 2.2130
H -1.8808 -0.1864 -2.7600
C -1.2815 0.3646 -2.0367
H -0.2010 -0.1699 3.6297
C 0.2056 0.2154 -2.3343
H -1.4824 -1.8060 0.4458
H -2.0762 -3.1749 -1.5195
H -0.9893 1.6213 0.3751
C 1.5377 1.1293 1.1839
N -2.4383 -2.2637 -1.2781
H -3.2641 -2.4029 -0.7037
H 3.5182 -1.0262 0.8246
H 3.3971 1.2454 1.8993
C 0.7288 0.3943 0.1194
N -1.4209 -1.5765 -0.5408
H 0.8353 1.9965 -1.3038
H 0.9798 -0.6667 0.1552
N 2.9322 0.7440 1.1493

Structure: NN[C@@H]1CCC[C@@H]2[C@@H]1NCO[C@H]2NO

32
C8H18N4O2
C 0.3256 -0.2506 0.7607
H -3.3646 0.5222 0.3603
O -1.9089 0.0007 1.6484
C -0.2982 -0.3104 -0.6404
N -1.5767 0.4034 -0.6926
H -1.4273 1.3976 -0.5665
C -2.4576 -0.0739 0.3388
H 1.9765 2.7207 0.1958
N 0.4378 -1.6627 -3.3010
C 0.7925 1.1686 1.1298
H 2.2171 1.6421 -1.9974
H 1.1741 -0.9423 0.7683
H 2.0894 -0.6722 -2.9124
H -0.0050 1.6822 1.6647
C -0.7293 -0.7740 1.7333
H -2.7064 -1.1169 0.1142
H -0.2491 -1.0201 -3.6882
O -1.0760 -1.5421 3.9021
C 1.7765 1.0671 -1.1814
H -0.9819 -1.8161 1.4833
H 0.0724 0.7479 -2.4537
C 0.6709 0.1701 -1.7315
N -0.2708 -0.6735 3.0948
H -1.6245 -0.9227 4.3876
H -0.0726 -2.3707 -2.7923
N 1.2874 -0.9825 -2.3800
H 2.5674 0.4359 -0.7659
H 1.6274 1.0907 1.8269
H 0.3890 2.5497 -0.5028
H -0.5365 -1.3567 -0.8550
C 1.2308 1.9821 -0.0956
H 0.6506 -1.0936 3.1480

Structure: NN[C@@H]1CCC[C@@H]2[C@H]1NCO[C@@H]2NO

38
C12H23BrN2
H -1.1824 1.0651 -1.8117
N -1.1312 2.2088 3.4113
H 1.3817 -2.5085 -2.3702
H -0.3778 -3.9293 -0.3362
H -1.3898 2.9873 -0.4661
C 0.5944 -3.5424 -0.6624
H 1.2753 -3.5035 1.3480
H 1.2281 -4.4086 -0.8583
H 0.1822 0.9502 -2.8918
C 1.1475 -2.7922 0.5357
C 0.3502 -0.2704 0.3534
C 0.4039 -2.7554 -1.9494
H 0.5106 -1.4781 2.0903
C -0.7698 0.5909 0.9563
H 0.6263 2.0638 1.6027
N -1.3391 2.6771 2.0766
H 0.5560 3.0442 -2.0263
H -1.9960 2.3282 3.9188
H 1.4179 -0.4389 -1.4804
Br 3.0016 -2.2118 0.2122
H 1.5104 2.1198 -0.8922
H -1.6834 0.5342 0.3577
C 0.2841 -1.6428 1.0354
C -0.0896 1.0076 -1.8355
C -0.3601 2.8765 -0.1128
H -0.7483 -2.0089 1.0004
C -0.3837 2.0509 1.1620
H 0.0028 3.8807 0.1281
C 0.3713 -0.3047 -1.1916
C -0.4070 -1.4671 -1.8210
H -0.7045 -1.1633 -2.8275
C 0.4870 2.2926 -1.2384
H 1.2997 0.1756 0.6639
H -1.3396 -1.6473 -1.2754
H -0.0827 -3.4191 -2.6670
H -1.2108 3.6826 2.0349
H -0.4137 2.7514 3.8817
H -1.0212 0.2050 1.9449

Structure: NN[C@@H]1CCC[C@@H]2CCC[C@@H](Br)C[C@@H]2C1